Calculated effects of one substituent (gas phase, 298.15 K, ±2 kJ/mol)

Bond dissociation enthalpy:

substituent,molecule,product,bond dissociation enthalpy (kJ/mol)
tert-butyl,COC(=O)c1cccc(C(C)(C)C)n1,COC(=O)c1c[c]cc(C(C)(C)C)n1 + [H],469
mercapto,COC(=O)c1cccc(S)n1,COC(=O)c1c[c]cc(S)n1 + [H],471
cyclopropyl,COC(=O)c1cccc(C2CC2)n1,COC(=O)c1c[c]cc(C2CC2)n1 + [H],470
nitro,COC(=O)c1cccc([N+](=O)[O-])n1,COC(=O)c1c[c]cc([N+](=O)[O-])n1 + [H],475
methoxy,COC(=O)c1cccc(OC)n1,COC(=O)c1c[c]cc(OC)n1 + [H],472
formyl,COC(=O)c1cccc(C=O)n1,COC(=O)c1c[c]cc(C=O)n1 + [H],471
acetyl,COC(=O)c1cccc(C(C)=O)n1,COC(=O)c1c[c]cc(C(C)=O)n1 + [H],471
ethynyl,C#Cc1cccc(C(=O)OC)n1,C#Cc1c[c]cc(C(=O)OC)n1 + [H],471
dimethylamino,COC(=O)c1cccc(N(C)C)n1,COC(=O)c1c[c]cc(N(C)C)n1 + [H],469
methoxycarbonyl,COC(=O)c1cccc(C(=O)OC)n1,COC(=O)c1c[c]cc(C(=O)OC)n1 + [H],472
hydroxymethyl,COC(=O)c1cccc(CO)n1,COC(=O)c1c[c]cc(CO)n1 + [H],471
ethyl,CCc1cccc(C(=O)OC)n1,CCc1c[c]cc(C(=O)OC)n1 + [H],469

Proton affinity:

substituent,molecule,product,proton affinity (kJ/mol)
4-chlorophenyl,O=C(O)N(Cc1ccccc1)c1ccc(Cl)cc1,OC(=[OH+])N(Cc1ccccc1)c1ccc(Cl)cc1,885
isopropenyl,C=C(C)N(Cc1ccccc1)C(=O)O,C=C(C)N(Cc1ccccc1)C(O)=[OH+],890
trimethylsilyl,C[Si](C)(C)N(Cc1ccccc1)C(=O)O,C[Si](C)(C)N(Cc1ccccc1)C(O)=[OH+],900
nitro,O=C(O)N(Cc1ccccc1)[N+](=O)[O-],O=[N+]([O-])N(Cc1ccccc1)C(O)=[OH+],809
H,O=C(O)NCc1ccccc1,OC(=[OH+])NCc1ccccc1,873
methoxymethyl,COCN(Cc1ccccc1)C(=O)O,COCN(Cc1ccccc1)C(O)=[OH+],890

substituent,molecule,product,proton affinity (kJ/mol)
mercapto,N#CC(S)NC(=O)c1ccccc1,N#CC(S)NC(=[OH+])c1ccccc1,856
methylsulfonyl,CS(=O)(=O)C(C#N)NC(=O)c1ccccc1,CS(=O)(=O)C(C#N)NC(=[OH+])c1ccccc1,867
nitro,N#CC(NC(=O)c1ccccc1)[N+](=O)[O-],N#CC(NC(=[OH+])c1ccccc1)[N+](=O)[O-],821
carboxy,N#CC(NC(=O)c1ccccc1)C(=O)O,N#CC(NC(=[OH+])c1ccccc1)C(=O)O,871
cyano,N#CC(C#N)NC(=O)c1ccccc1,N#CC(C#N)NC(=[OH+])c1ccccc1,827
acetoxy,CC(=O)OC(C#N)NC(=O)c1ccccc1,CC(=O)OC(C#N)NC(=[OH+])c1ccccc1,885
H,N#CCNC(=O)c1ccccc1,N#CCNC(=[OH+])c1ccccc1,866
formyl,N#CC(C=O)NC(=O)c1ccccc1,N#CC(C=O)NC(=[OH+])c1ccccc1,858
isopropyl,CC(C)C(C#N)NC(=O)c1ccccc1,CC(C)C(C#N)NC(=[OH+])c1ccccc1,879
acetyl,CC(=O)C(C#N)NC(=O)c1ccccc1,CC(=O)C(C#N)NC(=[OH+])c1ccccc1,880
methoxy,COC(C#N)NC(=O)c1ccccc1,COC(C#N)NC(=[OH+])c1ccccc1,867
hydroxymethyl,N#CC(CO)NC(=O)c1ccccc1,N#CC(CO)NC(=[OH+])c1ccccc1,890